# Electron affinities of radicals (calculated, gas phase, 298.15 K, from a machine-learned potential, ±0.02 eV)

radical	anion	electron affinity (eV)
COC1(N)CCCOC1N[O]	COC1(N)CCCOC1N[O-]	0.819
CN(c1nnc2ncccc2n1)c1cccc2c1CC[N]2	CN(c1nnc2ncccc2n1)c1cccc2c1CC[N-]2	1.749
[NH]c1nc(Cl)c[nH]1	[NH-]c1nc(Cl)c[nH]1	1.817
COC1([NH])CCCOC1NO	COC1([NH-])CCCOC1NO	1.934
CN(C)C[C](Cl)C(=O)O	CN(C)C[C-](Cl)C(=O)O	2.093
NC1=NC(Cl)=C[N]1	Nc1nc(Cl)c[n-]1	2.194
O=C[N]C(=S)NCF	O=C[N-]C(=S)NCF	3.247
CN(C)CC(Cl)C([O])=O	CN(C)CC(Cl)C(=O)[O-]	3.603
O=CNC(=S)[N]CF	O=CNC(=S)[N-]CF	3.642